# Bonds broken and formed (computed, gas phase, 298.15 K, bond dissociation enthalpies in kcal/mol, machine-learned potential, ±0.5 kcal/mol)

N#CC1CCCC1=O + S → O=C1CCCC1S + C#N: ΔH 7.4 kcal/mol
  broken: C-C in N#CC1CCCC1=O 109.2, S-H in S 90.9
  formed: C-S in O=C1CCCC1S 66.4, C-H in C#N 126.3